**Electron affinities of radicals, calculated (gas phase, 298.15 K, machine-learned potential, ±0.5 kcal/mol)**

radical: anion; electron affinity (kcal/mol)
CCNC(=O)[C](CNC(C)=O)OC(C)=O: CCNC(=O)[C-](CNC(C)=O)OC(C)=O; 44.6
CC(=O)[CH]C1CSCS1: CC(=O)[CH-]C1CSCS1; 50.9
[CH2]C(=O)CC1CSCS1: [CH2-]C(=O)CC1CSCS1; 51.1
[CH2]C(=O)NCC(OC(C)=O)C(=O)NCC: [CH2-]C(=O)NCC(OC(C)=O)C(=O)NCC; 51.7
[CH2]C(=O)OC(CNC(C)=O)C(=O)NCC: [CH2-]C(=O)OC(CNC(C)=O)C(=O)NCC; 61.3
NC(=O)[CH]C(=O)NCO: NC(=O)[CH-]C(=O)NCO; 64.2
NC(=O)CC(=O)NC[O]: NC(=O)CC(=O)NC[O-]; 65.9
CC[N]C(=O)C(CNC(C)=O)OC(C)=O: CC[N-]C(=O)C(CNC(C)=O)OC(C)=O; 78.0
CCNC(=O)C(C[N]C(C)=O)OC(C)=O: CCNC(=O)C(C[N-]C(C)=O)OC(C)=O; 78.7
NC(=O)CC(=O)[N]CO: NC(=O)CC(=O)[N-]CO; 82.1
[NH]C(=O)CC(=O)NCO: [NH-]C(=O)CC(=O)NCO; 84.1